Reaction enthalpies from bond strengths, calculated (isolated molecules, 298.15 K, bond dissociation enthalpies in kJ/mol, machine-learned potential, ±1.7 kJ/mol):

OC(S)S + Cl (hydrogen chloride) -> OC(S)(S)Cl + [H][H] (hydrogen)
Broken: C-H in OC(S)S 376.3, Cl-H in Cl (hydrogen chloride) 431.1
Formed: C-Cl in OC(S)(S)Cl 299.4, H-H in [H][H] (hydrogen) 435.4
ΔH = 807.4 - 734.8 = 72.6 kJ/mol